## Bond lengths and angles (calculated, isolated molecules, atoms numbered as in the SMILES, hydrogens last)

### COC(=O)[C@H]1CC[C@H]2S[C@@H](CSc3nnn[nH]3)[C@@H](CN)[C@H]2C[C@H]1F

bond: length (Å)
C1-O2: 1.440
O2-C3: 1.331
C3=O4: 1.210
C3-C5: 1.513
C5-C6: 1.539
C6-C7: 1.526
C7-C8: 1.537
C8-S9: 1.829
S9-C10: 1.824
C10-C11: 1.527
C11-S12: 1.823
S12-C13: 1.740
C13:N14: 1.319
N14:N15: 1.358
N15:N16: 1.290
N16:N17: 1.343
C10-C18: 1.544
C18-C19: 1.522
C19-N20: 1.462
C18-C21: 1.541
C21-C22: 1.526
C22-C23: 1.513
C23-F24: 1.396
C23-C5: 1.520
C21-C8: 1.534
N17:C13: 1.344
C1-H25: 1.086
C1-H26: 1.086
C1-H27: 1.083
C5-H28: 1.090
C6-H29: 1.093
C6-H30: 1.091
C7-H31: 1.090
C7-H32: 1.089
C8-H33: 1.091
C10-H34: 1.091
C11-H35: 1.090
C11-H36: 1.087
N17-H37: 1.012
C18-H38: 1.093
C19-H39: 1.095
C19-H40: 1.091
N20-H41: 1.011
N20-H42: 1.012
C21-H43: 1.096
C22-H44: 1.092
C22-H45: 1.087
C23-H46: 1.094

angle: value (degrees)
C1-O2-C3: 114.3
O2-C3-O4: 122.9
O2-C3-C5: 111.9
O4-C3-C5: 125.2
C3-C5-C6: 111.6
C3-C5-C23: 111.1
C6-C5-C23: 112.6
C5-C6-C7: 116.2
C6-C7-C8: 116.7
C7-C8-S9: 108.6
C7-C8-C21: 121.1
S9-C8-C21: 105.2
C8-S9-C10: 94.6
S9-C10-C11: 110.8

### C=C(CO/C=C/S)[S@](C)=O

bond: length (Å)
C1=C2: 1.330
C2-C3: 1.493
C3-O4: 1.424
O4-C5: 1.353
C5=C6: 1.338
C6-S7: 1.763
C2-S8: 1.799
S8-C9: 1.797
S8=O10: 1.480
C1-H11: 1.081
C1-H12: 1.082
C3-H13: 1.093
C3-H14: 1.094
C5-H15: 1.081
C6-H16: 1.079
S7-H17: 1.339
C9-H18: 1.088
C9-H19: 1.086
C9-H20: 1.087

angle: value (degrees)
C1-C2-C3: 123.9
C1-C2-S8: 117.2
C3-C2-S8: 118.1
C2-C3-O4: 109.8
C3-O4-C5: 115.8
O4-C5-C6: 127.2
C5-C6-S7: 118.9
C2-S8-C9: 97.2
C2-S8-O10: 107.0
C9-S8-O10: 105.8